Distorted molecules: calculated positions (Å) and forces (eV/Å, ±0.009); atoms in the order of the SMILES, hydrogens last

# N=C(CC(N)=O)OCBr

Energy above the relaxed shape: 0.691 eV

16
positions, forces
N 1.065 1.621 0.106 -0.015 -0.028 0.047
C 0.699 0.435 0.331 0.061 0.034 -0.109
C -0.084 -0.114 1.483 -0.140 -0.172 -0.336
C -1.578 -0.287 1.207 -2.121 -0.557 -1.198
N -2.021 -0.779 -0.039 12.301 1.149 2.087
O -2.396 -0.029 2.065 0.362 0.117 0.264
O 0.998 -0.565 -0.558 -0.063 -0.019 0.062
C 1.604 -0.180 -1.754 -0.036 0.016 -0.047
Br 0.262 0.321 -3.078 0.019 0.004 0.014
H 0.768 2.234 0.857 -0.002 0.008 -0.014
H -0.005 0.549 2.338 -0.082 -0.007 -0.014
H 0.318 -1.089 1.758 0.001 -0.007 -0.015
H -2.880 -0.855 -0.235 -7.988 -0.631 -1.780
H -1.219 -0.915 -0.731 -2.318 0.100 1.033
H 2.240 0.685 -1.626 0.012 0.012 0.009
H 2.112 -1.046 -2.152 0.010 -0.018 -0.006

# C#CC[C@@](O)(C#N)CCO

Energy above the relaxed shape: 1.643 eV

19
positions, forces
C 2.150 1.504 2.149 0.133 0.915 0.176
C 1.585 0.485 1.861 0.185 -1.069 -1.203
C 1.021 -0.769 1.307 2.401 -2.160 4.070
C -0.073 -0.595 0.397 -5.494 0.710 -0.312
O -0.685 -1.856 0.136 0.646 0.322 -0.356
C -1.266 0.263 1.097 11.284 -8.811 -5.928
N -1.991 0.922 1.526 -9.245 8.040 5.291
C 0.256 0.130 -0.874 2.731 -0.012 -0.083
C -0.890 0.522 -1.750 2.162 -2.158 -3.834
O -1.574 -0.728 -2.131 1.329 0.849 0.856
H 2.561 2.469 2.371 -0.099 -0.429 0.078
H 1.783 -1.544 0.941 -0.719 1.631 -0.114
H 0.690 -1.360 2.241 -0.136 0.835 -1.369
H -1.179 -1.730 -0.700 0.136 -0.214 0.460
H 1.011 -0.627 -1.358 -1.395 1.667 0.254
H 0.818 1.068 -0.587 -0.415 -0.984 -0.419
H -0.461 0.981 -2.741 -0.701 -0.673 1.826
H -1.558 1.192 -1.351 -1.469 1.447 1.303
H -2.352 -0.448 -2.566 -1.338 0.090 -0.697